Computed bond strengths (gas phase, 298.15 K, ±0.02 eV)

CNC(=O)Cc1cccs1:

bond: radicals formed | bond dissociation enthalpy (eV)
- C-C: CN[C]=O + [CH2]c1cccs1 | 3.189
- C-H: CNC(=O)[CH]c1cccs1 + hydrogen atom, [H] | 3.692
- C-H: [CH2]NC(=O)Cc1cccs1 + hydrogen atom, [H] | 4.057
- C-N: methyl radical, [CH3] + [NH]C(=O)Cc1cccs1 | 4.171
- C-N: C[NH] + O=[C]Cc1cccs1 | 4.266
- C-C: [CH2]C(=O)NC + [c]1cccs1 | 4.557
- N-H: C[N]C(=O)Cc1cccs1 + hydrogen atom, [H] | 4.687
- C-H: CNC(=O)Cc1[c]ccs1 + hydrogen atom, [H] | 5.007
- C-H: CNC(=O)Cc1c[c]cs1 + hydrogen atom, [H] | 5.009
- C-H: CNC(=O)Cc1cc[c]s1 + hydrogen atom, [H] | 5.105

OB(O)C1CCC(Br)CC1:

- C-Br: OB(O)C1CC[CH]CC1 + bromine atom, [Br] | 3.134
- C-H: OB(O)[C]1CCC(Br)CC1 + hydrogen atom, [H] | 3.934
- C-H: OB(O)C1C[CH]C(Br)CC1 + hydrogen atom, [H] | 4.164
- C-H: OB(O)C1CC[C](Br)CC1 + hydrogen atom, [H] | 4.229
- C-H: OB(O)C1[CH]CC(Br)CC1 + hydrogen atom, [H] | 4.279
- C-B: O[B]O + BrC1CC[CH]CC1 | 4.337
- O-H: [O]B(O)C1CCC(Br)CC1 + hydrogen atom, [H] | 4.893
- B-O: hydroxyl radical, [OH] + O[B]C1CCC(Br)CC1 | 6.453

CCN1COC2CC(C#N)(C(C)(C)C)CC21:

- C-C: CCN1COC2C[C](C#N)CC21 + tert-butyl radical, C[C](C)C | 3.329
- C-N: ethyl radical, [CH2]C + CC(C)(C)C1(C#N)CC2[N]COC2C1 | 3.386
- C-C: methyl radical, [CH3] + [CH2]N1COC2CC(C#N)(C(C)(C)C)CC21 | 3.633
- C-C: CCN1COC2CC(C#N)([C](C)C)CC21 + methyl radical, [CH3] | 3.764
- C-H: CCN1[CH]OC2CC(C#N)(C(C)(C)C)CC21 + hydrogen atom, [H] | 4.016
- C-H: C[CH]N1COC2CC(C#N)(C(C)(C)C)CC21 + hydrogen atom, [H] | 4.076
- C-H: CCN1COC2CC(C#N)(C(C)(C)C)C[C]21 + hydrogen atom, [H] | 4.145
- C-H: CCN1CO[C]2CC(C#N)(C(C)(C)C)CC21 + hydrogen atom, [H] | 4.204
- C-H: CCN1COC2CC(C#N)(C(C)(C)C)[CH]C21 + hydrogen atom, [H] | 4.294
- C-H: CCN1COC2[CH]C(C#N)(C(C)(C)C)CC21 + hydrogen atom, [H] | 4.320
- C-H: [CH2]CN1COC2CC(C#N)(C(C)(C)C)CC21 + hydrogen atom, [H] | 4.393
- C-H: [CH2]C(C)(C)C1(C#N)CC2OCN(CC)C2C1 + hydrogen atom, [H] | 4.399
- C-C: CCN1COC2C[C](C(C)(C)C)CC21 + [C]#N | 5.095

O=C(CO)c1cccc([N+](=O)[O-])c1:

- C-N: O=C(CO)c1c[c]ccc1 + O=[N+][O-] | 3.135
- C-H: O=C([CH]O)c1cccc([N+](=O)[O-])c1 + hydrogen atom, [H] | 3.463
- C-C: O=[C]c1cccc([N+](=O)[O-])c1 + [CH2]O | 3.620
- C-O: [CH2]C(=O)c1cccc([N+](=O)[O-])c1 + hydroxyl radical, [OH] | 3.883
- C-C: O=[C]CO + O=[N+]([O-])c1c[c]ccc1 | 4.343
- O-H: [O]CC(=O)c1cccc([N+](=O)[O-])c1 + hydrogen atom, [H] | 4.750
- C-H: O=C(CO)c1[c]ccc([N+](=O)[O-])c1 + hydrogen atom, [H] | 4.913
- C-H: O=C(CO)c1c[c]cc([N+](=O)[O-])c1 + hydrogen atom, [H] | 4.934
- C-H: O=C(CO)c1[c]c([N+](=O)[O-])ccc1 + hydrogen atom, [H] | 4.986
- C-H: O=C(CO)c1cc[c]c([N+](=O)[O-])c1 + hydrogen atom, [H] | 5.024

CN(C)COC(=O)NCCN:

- C-C: [CH2]NC(=O)OCN(C)C + [CH2]N | 3.348
- C-N: methyl radical, [CH3] + C[N]COC(=O)NCCN | 3.514
- C-N: C[N]C + [CH2]OC(=O)NCCN | 3.562
- C-O: [CH2]N(C)C + NCCNC([O])=O | 3.629
- C-N: [CH2]CNC(=O)OCN(C)C + amino radical, [NH2] | 3.745
- C-H: CN(C)COC(=O)N[CH]CN + hydrogen atom, [H] | 3.986
- C-H: [CH2]N(C)COC(=O)NCCN + hydrogen atom, [H] | 4.038
- C-H: CN(C)COC(=O)NC[CH]N + hydrogen atom, [H] | 4.059
- C-H: CN(C)[CH]OC(=O)NCCN + hydrogen atom, [H] | 4.140
- C-N: CN(C)COC([NH])=O + [CH2]CN | 4.179
- C-O: CN(C)C[O] + NCCN[C]=O | 4.234
- C-N: CN(C)CO[C]=O + [NH]CCN | 4.291
- N-H: CN(C)COC(=O)NCC[NH] + hydrogen atom, [H] | 4.300
- N-H: CN(C)COC(=O)[N]CCN + hydrogen atom, [H] | 4.639

N=C(CCl)CCN:

- C-C: [CH2]C(=N)CCl + [CH2]N | 3.234
- C-Cl: [CH2]C(=N)CCN + chlorine atom, [Cl] | 3.264
- C-C: N=[C]CCN + [CH2]Cl | 3.710
- C-N: [CH2]CC(=N)CCl + amino radical, [NH2] | 3.753
- C-H: N=C([CH]Cl)CCN + hydrogen atom, [H] | 3.851
- N-H: [N]=C(CCl)CCN + hydrogen atom, [H] | 3.965
- C-H: N=C([CH]CN)CCl + hydrogen atom, [H] | 3.999
- C-C: N=[C]CCl + [CH2]CN | 4.006
- C-H: N=C(CCl)C[CH]N + hydrogen atom, [H] | 4.017
- N-H: [NH]CCC(=N)CCl + hydrogen atom, [H] | 4.301